## Calculated bond strengths (isolated molecules, 298.15 K, machine-learned potential, ±0.6 kcal/mol)

### COCOc1cccc(C(C)(C)C)c1

bond	radicals formed	bond dissociation enthalpy (kcal/mol)
C-H	COCOc1[c]ccc(C(C)(C)C)c1 + [H]	113.7
C-H	COCOc1c[c]cc(C(C)(C)C)c1 + [H]	112.3
C-H	COCOc1cc[c]c(C(C)(C)C)c1 + [H]	112.2
C-H	COCOc1[c]c(C(C)(C)C)ccc1 + [H]	111.8
C-H	[CH2]C(C)(C)c1cccc(OCOC)c1 + [H]	102.4
C-O	COC[O] + CC(C)(C)c1c[c]ccc1	100.5
C-C	COCOc1c[c]ccc1 + C[C](C)C	98.3
C-H	CO[CH]Oc1cccc(C(C)(C)C)c1 + [H]	97.7
C-H	[CH2]OCOc1cccc(C(C)(C)C)c1 + [H]	97.7
C-O	C[O] + [CH2]Oc1cccc(C(C)(C)C)c1	89.3
C-O	[CH3] + CC(C)(C)c1cccc(OC[O])c1	84.1
C-C	COCOc1cccc([C](C)C)c1 + [CH3]	76.0
C-O	[CH2]OC + CC(C)(C)c1cccc([O])c1	68.8

### COCOc1cccc(C(C)=O)c1

bond	radicals formed	bond dissociation enthalpy (kcal/mol)
C-H	COCOc1[c]ccc(C(C)=O)c1 + [H]	113.5
C-H	COCOc1cc[c]c(C(C)=O)c1 + [H]	112.7
C-H	COCOc1c[c]cc(C(C)=O)c1 + [H]	112.7
C-H	COCOc1[c]c(C(C)=O)ccc1 + [H]	112.2
C-O	COC[O] + CC(=O)c1c[c]ccc1	100.7
C-H	[CH2]OCOc1cccc(C(C)=O)c1 + [H]	97.9
C-H	CO[CH]Oc1cccc(C(C)=O)c1 + [H]	97.9
C-C	COCOc1c[c]ccc1 + C[C]=O	97.7
C-H	[CH2]C(=O)c1cccc(OCOC)c1 + [H]	96.6
C-O	C[O] + [CH2]Oc1cccc(C(C)=O)c1	89.3
C-C	COCOc1cccc([C]=O)c1 + [CH3]	84.9
C-O	[CH3] + CC(=O)c1cccc(OC[O])c1	84.0
C-O	[CH2]OC + CC(=O)c1cccc([O])c1	70.1

### COCOc1cccc(C(C)C)c1

bond	radicals formed	bond dissociation enthalpy (kcal/mol)
C-H	COCOc1[c]ccc(C(C)C)c1 + [H]	113.7
C-H	COCOc1cc[c]c(C(C)C)c1 + [H]	113.1
C-H	COCOc1[c]c(C(C)C)ccc1 + [H]	112.5
C-H	COCOc1c[c]cc(C(C)C)c1 + [H]	112.4
C-H	[CH2]C(C)c1cccc(OCOC)c1 + [H]	101.6
C-C	COCOc1c[c]ccc1 + C[CH]C	100.8
C-O	COC[O] + CC(C)c1c[c]ccc1	100.5
C-H	[CH2]OCOc1cccc(C(C)C)c1 + [H]	97.6
C-H	CO[CH]Oc1cccc(C(C)C)c1 + [H]	97.5
C-O	C[O] + [CH2]Oc1cccc(C(C)C)c1	89.4
C-H	COCOc1cccc([C](C)C)c1 + [H]	87.0
C-O	[CH3] + CC(C)c1cccc(OC[O])c1	84.1
C-C	C[CH]c1cccc(OCOC)c1 + [CH3]	76.5
C-O	[CH2]OC + CC(C)c1cccc([O])c1	69.1